Computed reaction energies (gas phase, 298.15 K, from a machine-learned potential, ±0.7 kcal/mol):

reaction	type	ΔH (kcal/mol)
C=CCCC([SiH3])C(=O)NC + O → C=CCCC([SiH3])C(=O)O + CN	reverse of the condensation of the acid with methylamine	5.8
CC(Br)CCC([SiH3])C(=O)O → C=CCCC([SiH3])C(=O)O + Br	reverse of the addition of hydrogen bromide to the C=C bond	19.0
CCc1ccccc1 + COCOC(C)=O → CC(=O)OCOCCc1ccccc1 + C	reverse of the exchange of groups with methane	-8.2
CC(=O)OCOCCc1ccccc1[N+](=O)[O-] + O → CC(=O)OCOCCc1ccccc1 + O[N+](=O)[O-]	reverse of the nitration of the aromatic ring with nitric acid	27.1